Computed enthalpies of homolysis (gas phase, 298.15 K, ±0.5 kcal/mol)

**O=C(O)C(CCl)C(=O)O**

| bond | radicals formed | enthalpy of homolysis (kcal/mol) |
| --- | --- | --- |
| O-H | [O]C(=O)C(CCl)C(=O)O + hydrogen atom ([H]) | 111.3 |
| C-O | O=[C]C(CCl)C(=O)O + hydroxyl radical ([OH]) | 110.1 |
| C-H | O=C(O)C([CH]Cl)C(=O)O + hydrogen atom ([H]) | 99.1 |
| C-H | O=C(O)[C](CCl)C(=O)O + hydrogen atom ([H]) | 89.9 |
| C-Cl | [CH2]C(C(=O)O)C(=O)O + chlorine atom ([Cl]) | 84.0 |
| C-C | O=[C]O + O=C(O)[CH]CCl | 82.8 |
| C-C | O=C(O)[CH]C(=O)O + [CH2]Cl | 79.2 |

**O=C(O)C(Cl)C(=O)O**

| bond | radicals formed | enthalpy of homolysis (kcal/mol) |
| --- | --- | --- |
| O-H | [O]C(=O)C(Cl)C(=O)O + hydrogen atom ([H]) | 110.4 |
| C-O | O=[C]C(Cl)C(=O)O + hydroxyl radical ([OH]) | 107.8 |
| C-H | O=C(O)[C](Cl)C(=O)O + hydrogen atom ([H]) | 86.6 |
| C-C | O=[C]O + O=C(O)[CH]Cl | 76.3 |
| C-Cl | O=C(O)[CH]C(=O)O + chlorine atom ([Cl]) | 68.0 |

**O=C(O)C(OC(F)(F)F)C(=O)O**

| bond | radicals formed | enthalpy of homolysis (kcal/mol) |
| --- | --- | --- |
| C-F | O=C(O)C(O[C](F)F)C(=O)O + fluorine atom ([F]) | 127.0 |
| O-H | [O]C(=O)C(OC(F)(F)F)C(=O)O + hydrogen atom ([H]) | 111.4 |
| C-O | O=[C]C(OC(F)(F)F)C(=O)O + hydroxyl radical ([OH]) | 108.2 |
| C-O | [O]C(C(=O)O)C(=O)O + F[C](F)F | 101.4 |
| C-H | O=C(O)[C](OC(F)(F)F)C(=O)O + hydrogen atom ([H]) | 90.0 |
| C-O | O=C(O)[CH]C(=O)O + [O]C(F)(F)F | 81.5 |
| C-C | O=[C]O + O=C(O)[CH]OC(F)(F)F | 77.0 |

**O=C(O)C([SiH3])C(=O)O**

| bond | radicals formed | enthalpy of homolysis (kcal/mol) |
| --- | --- | --- |
| O-H | [O]C(=O)C([SiH3])C(=O)O + hydrogen atom ([H]) | 112.3 |
| C-O | O=[C]C([SiH3])C(=O)O + hydroxyl radical ([OH]) | 110.4 |
| C-H | O=C(O)[C]([SiH3])C(=O)O + hydrogen atom ([H]) | 93.2 |
| Si-H | O=C(O)C([SiH2])C(=O)O + hydrogen atom ([H]) | 93.1 |
| C-C | O=[C]O + O=C(O)[CH][SiH3] | 85.8 |
| C-Si | O=C(O)[CH]C(=O)O + [SiH3] | 80.4 |

**O=C(O)CC(C(=O)O)C(=O)O**

| bond | radicals formed | enthalpy of homolysis (kcal/mol) |
| --- | --- | --- |
| O-H | [O]C(=O)CC(C(=O)O)C(=O)O + hydrogen atom ([H]) | 111.2 |
| O-H | [O]C(=O)C(CC(=O)O)C(=O)O + hydrogen atom ([H]) | 110.8 |
| C-O | O=[C]CC(C(=O)O)C(=O)O + hydroxyl radical ([OH]) | 110.2 |
| C-O | O=[C]C(CC(=O)O)C(=O)O + hydroxyl radical ([OH]) | 109.2 |
| C-H | O=C(O)[CH]C(C(=O)O)C(=O)O + hydrogen atom ([H]) | 97.4 |
| C-C | O=[C]O + [CH2]C(C(=O)O)C(=O)O | 93.9 |
| C-H | O=C(O)C[C](C(=O)O)C(=O)O + hydrogen atom ([H]) | 90.3 |
| C-C | O=C(O)[CH]CC(=O)O + O=[C]O | 83.4 |
| C-C | [CH2]C(=O)O + O=C(O)[CH]C(=O)O | 78.4 |

**C#CC1=CC(=O)C=CC1=O**

| bond | radicals formed | enthalpy of homolysis (kcal/mol) |
| --- | --- | --- |
| C-C | [C]#C + O=C1[C]=CC(=O)C=C1 | 138.2 |
| C-H | [C]#CC1=CC(=O)C=CC1=O + hydrogen atom ([H]) | 134.1 |
| C-H | C#CC1=[C]C(=O)C=CC1=O + hydrogen atom ([H]) | 114.3 |
| C-H | C#CC1=CC(=O)[C]=CC1=O + hydrogen atom ([H]) | 113.2 |
| C-H | C#CC1=CC(=O)C=[C]C1=O + hydrogen atom ([H]) | 113.2 |

**C#CCC1=CC(=O)C=CC1=O**

| bond | radicals formed | enthalpy of homolysis (kcal/mol) |
| --- | --- | --- |
| C-H | [C]#CCC1=CC(=O)C=CC1=O + hydrogen atom ([H]) | 133.8 |
| C-H | C#CCC1=[C]C(=O)C=CC1=O + hydrogen atom ([H]) | 114.4 |
| C-H | C#CCC1=CC(=O)[C]=CC1=O + hydrogen atom ([H]) | 113.2 |
| C-H | C#CCC1=CC(=O)C=[C]C1=O + hydrogen atom ([H]) | 113.1 |
| C-C | [C]#C + [CH2]C1=CC(=O)C=CC1=O | 109.5 |
| C-C | C#C[CH2] + O=C1[C]=CC(=O)C=C1 | 94.0 |
| C-H | C#C[CH]C1=CC(=O)C=CC1=O + hydrogen atom ([H]) | 78.7 |

**C=C(C)C1=CC(=O)C=CC1=O**

| bond | radicals formed | enthalpy of homolysis (kcal/mol) |
| --- | --- | --- |
| C-H | C=C(C)C1=[C]C(=O)C=CC1=O + hydrogen atom ([H]) | 113.4 |
| C-H | C=C(C)C1=CC(=O)[C]=CC1=O + hydrogen atom ([H]) | 113.1 |
| C-C | C=[C]C + O=C1[C]=CC(=O)C=C1 | 113.0 |
| C-H | C=C(C)C1=CC(=O)C=[C]C1=O + hydrogen atom ([H]) | 112.9 |
| C-H | [CH]=C(C)C1=CC(=O)C=CC1=O + hydrogen atom ([H]) | 112.6 |
| C-H | [CH2]C(=C)C1=CC(=O)C=CC1=O + hydrogen atom ([H]) | 89.2 |
| C-C | C=[C]C1=CC(=O)C=CC1=O + methyl radical ([CH3]) | 87.2 |